Calculated positions (Å) and forces (eV/Å, ±0.009), distorted molecules. Atoms in the order of the SMILES, hydrogens last

C#C/C=C\C=C\c1cccs1

Energy above the relaxed shape: 0.360 eV

atom x y z Fx Fy Fz
C1 -2.531 -2.188 -2.837 0.040 0.009 -0.014
C2 -1.430 -1.723 -3.016 -0.043 -0.002 0.021
C3 -0.136 -1.184 -3.251 -0.116 -0.007 0.178
C4 0.582 -0.522 -2.317 1.326 0.162 -1.366
C5 0.237 -0.234 -0.998 -5.857 -2.528 0.679
C6 0.897 0.397 -0.076 2.286 1.532 1.315
C7 0.534 0.697 1.290 -0.143 -0.076 -0.019
C8 1.298 1.386 2.204 0.010 -0.021 -0.071
C9 0.670 1.523 3.467 0.000 0.003 0.021
C10 -0.562 0.935 3.498 -0.027 -0.021 -0.024
S11 -0.966 0.216 1.997 0.001 -0.004 -0.018
H12 -3.497 -2.599 -2.680 -0.011 0.000 0.007
H13 0.279 -1.324 -4.240 0.011 0.019 0.040
H14 1.562 -0.151 -2.595 0.098 -0.067 -0.333
H15 -0.843 -0.637 -0.692 2.186 0.806 -0.626
H16 1.875 0.755 -0.379 0.228 0.194 0.239
H17 2.276 1.776 1.963 -0.003 0.000 -0.003
H18 1.108 2.030 4.312 0.006 -0.001 -0.010
H19 -1.254 0.886 4.322 0.006 0.000 -0.014

Bond to hydrogen, length, relaxed length, force on H away from its neighbour:
C1–H12 1.061 1.061 0.011
C3–H13 1.082 1.082 -0.035
C4–H14 1.084 1.084 0.151
C5–H15 1.193 1.085 -2.412
C6–H16 1.085 1.085 0.203
C8–H17 1.080 1.080 -0.002
C9–H18 1.078 1.078 -0.006
C10–H19 1.077 1.077 -0.015

NC[C@H](N)O

Energy above the relaxed shape: 4.246 eV

atom x y z Fx Fy Fz
N1 -1.825 0.107 -0.211 4.306 -13.092 0.443
C2 -0.624 0.479 0.228 4.286 2.246 5.906
C3 0.499 -0.450 0.134 2.414 -0.803 -3.354
N4 1.792 0.074 0.593 0.415 4.334 -4.998
O5 0.429 -0.887 -1.427 10.691 -0.361 3.876
H6 -2.287 0.796 -0.291 -8.685 10.994 -1.508
H7 -2.238 -0.636 0.352 -0.184 0.588 -0.396
H8 -0.529 0.838 1.419 -0.530 -0.627 -2.446
H9 -0.286 1.311 -0.301 0.388 1.699 -0.912
H10 0.472 -1.302 0.720 -0.997 -2.169 0.767
H11 2.128 0.897 -0.346 -1.692 -2.126 3.552
H12 2.564 -0.470 0.250 -0.039 -1.515 0.395
H13 -0.401 -0.798 -1.451 -10.370 0.832 -1.325

Bond to hydrogen, length, relaxed length, force on H away from its neighbour:
N1–H6 0.833 1.008 14.048
N1–H7 1.020 1.011 -0.573
C2–H8 1.248 1.092 -2.556
C2–H9 1.042 1.092 1.945
C3–H10 1.034 1.096 2.247
N4–H11 1.293 1.013 -4.372
N4–H12 1.005 1.010 0.655
O5–H13 0.835 0.966 10.433

C[S@](=O)COC(=O)/C=C/C1CCC1

Energy above the relaxed shape: 2.923 eV

atom x y z Fx Fy Fz
C1 -0.078 3.370 -3.272 0.969 0.650 -0.064
S2 -1.163 3.806 -1.931 0.550 0.473 1.162
O3 -1.385 5.275 -1.914 -0.201 -0.132 -0.536
C4 0.135 3.672 -0.657 -4.363 -5.077 2.364
O5 0.573 2.259 -0.525 0.236 2.285 -1.090
C6 -0.167 1.496 0.330 15.545 -7.578 -10.441
O7 -0.992 1.803 0.914 -14.565 5.294 10.378
C8 0.523 0.076 0.194 -2.871 -1.480 2.903
C9 -0.073 -0.955 1.019 3.344 2.499 -4.871
C10 0.383 -2.364 0.900 0.016 0.731 1.514
C11 0.609 -3.034 2.298 2.123 -0.743 -0.946
C12 0.065 -4.376 1.691 -1.778 2.997 0.397
C13 -0.641 -3.434 0.553 -1.689 0.270 6.484
H14 -0.705 3.352 -4.149 0.136 0.204 -0.449
H15 0.767 4.107 -3.307 -0.940 -0.451 -0.244
H16 0.354 2.387 -3.115 -0.172 -0.210 0.204
H17 -0.309 3.923 0.317 -0.017 0.360 -0.578
H18 0.923 4.204 -0.866 4.148 2.958 -1.407
H19 1.353 -0.058 -0.529 -0.689 0.015 0.819
H20 -0.950 -0.712 1.538 -0.986 0.312 0.957
H21 1.306 -2.429 0.333 -0.058 -0.067 -0.337
H22 1.703 -3.015 2.676 -1.906 0.024 -0.361
H23 -0.086 -2.601 3.002 -0.023 -0.089 0.362
H24 -0.496 -4.944 2.412 -0.557 -0.371 -0.223
H25 0.752 -4.958 1.203 2.004 -1.348 -0.806
H26 -1.708 -3.195 1.001 2.032 -0.099 -1.176
H27 -0.717 -3.830 -0.351 -0.291 -1.425 -4.014

Bond to hydrogen, length, relaxed length, force on H away from its neighbour:
C1–H14 1.078 1.086 0.283
C1–H15 1.122 1.088 -0.997
C1–H16 1.085 1.088 0.151
C4–H17 1.099 1.087 -0.423
C4–H18 0.973 1.087 5.276
C8–H19 1.109 1.082 -1.052
C9–H20 1.048 1.086 1.372
C10–H21 1.085 1.092 0.131
C11–H22 1.158 1.087 -1.919
C11–H23 1.080 1.091 0.215
C12–H24 1.076 1.086 0.337
C12–H25 1.024 1.088 2.494
C13–H26 1.182 1.090 -2.301
C13–H27 0.990 1.087 4.258

CP(C)[C@H](O)C(=O)CCF

Energy above the relaxed shape: 0.310 eV

atom x y z Fx Fy Fz
C1 1.093 1.352 1.644 0.383 -2.547 1.608
P2 -0.573 1.122 0.965 -0.129 0.538 -0.161
C3 -1.525 0.852 2.505 0.680 -0.990 -0.513
C4 -0.424 -0.646 0.420 -1.824 -0.481 -0.336
O5 -0.011 -1.559 1.389 -1.508 0.781 0.750
C6 0.425 -0.732 -0.792 0.867 0.267 -0.765
O7 1.467 -1.363 -0.767 -0.241 -0.110 0.201
C8 0.054 0.056 -2.036 -0.631 -0.843 -0.344
C9 0.331 -0.753 -3.301 0.559 0.140 1.214
F10 -0.498 -1.834 -3.331 -0.645 -0.674 -0.068
H11 1.185 2.250 2.208 -0.067 0.697 0.470
H12 1.847 1.347 0.900 0.593 0.214 -1.044
H13 1.387 0.446 2.315 -0.665 1.554 -0.837
H14 -1.500 1.743 3.087 -0.117 0.665 0.470
H15 -1.084 0.019 3.047 0.063 0.070 0.196
H16 -2.529 0.574 2.248 -0.596 0.089 -0.067
H17 -1.491 -0.876 0.073 1.130 0.082 0.434
H18 0.786 -1.920 1.064 1.618 -0.776 -0.601
H19 0.678 0.929 -2.059 0.234 0.632 0.064
H20 -1.001 0.353 -2.017 0.290 0.084 0.041
H21 1.346 -1.121 -3.307 0.320 -0.062 0.114
H22 0.175 -0.179 -4.177 -0.315 0.671 -0.831

Bond to hydrogen, length, relaxed length, force on H away from its neighbour:
C1–H11 1.064 1.089 0.831
C1–H12 1.059 1.090 1.154
C1–H13 1.165 1.089 -1.858
C3–H14 1.065 1.088 0.811
C3–H15 1.087 1.089 0.070
C3–H16 1.073 1.088 0.551
C4–H17 1.145 1.097 -1.201
O5–H18 0.933 0.969 1.891
C8–H19 1.073 1.093 0.649
C8–H20 1.096 1.088 -0.256
C9–H21 1.080 1.087 0.321
C9–H22 1.059 1.089 1.098